# Deprotonation enthalpies, computed (gas phase, 298.15 K, ±0.4 kcal/mol)

## CC(F)S(C)(=O)=O

ion formed	atom	deprotonation enthalpy (kcal/mol)
[CH2-]S(=O)(=O)C(C)F	C	361.2
C[C-](F)S(C)(=O)=O	C	369.9

## CC(F)S(C)=O

ion formed	atom	deprotonation enthalpy (kcal/mol)
[CH2-]S(=O)C(C)F	C	369.7
C[C-](F)S(C)=O	C	375.8

## CCCC(F)C(=O)O

ion formed	atom	deprotonation enthalpy (kcal/mol)
CCCC(F)C(=O)[O-]	O	337.6
CCC[C-](F)C(=O)O	C	367.3